Acidities of OCc1cocc1C1CC1, computed (isolated molecules, 298.15 K, from a machine-learned potential, ±0.02 eV):

ion formed: atom; deprotonation enthalpy (eV)
[O-]Cc1cocc1C1CC1: O; 16.013